# Computed vibrations (gas phase, harmonic)

## NC(=O)[C@H]1CCC[C@H]1[N+](=O)[O-], C6H10N2O3

Vibrational wavenumbers, cm⁻¹: 46, 60, 91, 134, 162, 226, 274, 324, 389, 407, 452, 513, 578, 590, 666, 726, 747, 789, 797, 814, 897, 911, 960, 989, 1006, 1044, 1081, 1112, 1160, 1176, 1230, 1248, 1279, 1298, 1303, 1313, 1339, 1348, 1378, 1405, 1435, 1484, 1498, 1517, 1598, 1638, 1762, 3064, 3079, 3087, 3091, 3106, 3127, 3140, 3149, 3587, 3722
Zero-point energy: 107.7 kcal/mol
Entropy at 298.15 K (vibrations below 60 cm^-1 counted as 60): 421.1 J/(mol K)
Rotational constants (GHz): 1.508, 1.118, 0.835

## N[C@H]1CCC[C@H]1C(=O)O, C6H11NO2

Vibrational wavenumbers, cm⁻¹: 58, 82, 132, 278, 301, 310, 366, 438, 553, 562, 567, 657, 750, 791, 837, 896, 905, 918, 957, 980, 989, 1034, 1066, 1082, 1120, 1167, 1209, 1236, 1247, 1266, 1287, 1310, 1330, 1342, 1357, 1399, 1414, 1492, 1500, 1505, 1523, 1654, 1818, 3008, 3046, 3054, 3066, 3077, 3097, 3124, 3148, 3262, 3510, 3593
Zero-point energy: 109.6 kcal/mol
Entropy at 298.15 K (vibrations below 60 cm^-1 counted as 60): 379.2 J/(mol K)
Rotational constants (GHz): 2.044, 1.788, 1.182

## N[C@H]1CCC[C@@H]1C(=O)O, C6H11NO2

Vibrational wavenumbers, cm⁻¹: 48, 84, 184, 236, 267, 317, 378, 416, 462, 554, 586, 647, 732, 783, 835, 877, 914, 924, 947, 964, 996, 1045, 1092, 1107, 1143, 1149, 1195, 1219, 1242, 1256, 1308, 1326, 1338, 1342, 1348, 1384, 1429, 1470, 1495, 1503, 1524, 1655, 1830, 3009, 3021, 3041, 3059, 3083, 3097, 3111, 3134, 3423, 3493, 3585
Zero-point energy: 109.5 kcal/mol
Entropy at 298.15 K (vibrations below 60 cm^-1 counted as 60): 380.5 J/(mol K)
Rotational constants (GHz): 2.393, 1.466, 0.967

## N[C@H]1CCC[C@H]1C1CC1, C8H15N

Vibrational wavenumbers, cm⁻¹: 63, 84, 144, 165, 230, 297, 309, 393, 415, 481, 646, 676, 780, 802, 823, 836, 868, 891, 910, 915, 942, 968, 999, 1018, 1045, 1048, 1055, 1073, 1128, 1150, 1157, 1200, 1206, 1217, 1225, 1235, 1276, 1292, 1311, 1326, 1342, 1347, 1382, 1398, 1443, 1473, 1487, 1492, 1514, 1519, 1655, 2990, 3009, 3044, 3059, 3071, 3086, 3100, 3122, 3139, 3144, 3153, 3225, 3238, 3499, 3583
Zero-point energy: 138.8 kcal/mol
Entropy at 298.15 K (vibrations below 60 cm^-1 counted as 60): 391.0 J/(mol K)
Rotational constants (GHz): 2.992, 1.149, 0.974

## N[C@H]1CCC[C@H]1C=O, C6H11NO

Vibrational wavenumbers, cm⁻¹: 78, 100, 173, 205, 282, 350, 382, 398, 609, 667, 710, 792, 819, 858, 903, 922, 939, 983, 1015, 1035, 1052, 1084, 1150, 1191, 1206, 1226, 1273, 1290, 1311, 1335, 1345, 1349, 1394, 1406, 1426, 1489, 1495, 1516, 1652, 1769, 2915, 3005, 3017, 3049, 3065, 3077, 3093, 3109, 3130, 3506, 3592
Zero-point energy: 105.4 kcal/mol
Entropy at 298.15 K (vibrations below 60 cm^-1 counted as 60): 366.5 J/(mol K)
Rotational constants (GHz): 3.557, 1.717, 1.378

## N[C@H]1CCC[C@H]1Cc1ccccc1, C12H17N

Vibrational wavenumbers, cm⁻¹: 32, 54, 59, 97, 154, 195, 262, 271, 301, 357, 384, 412, 467, 540, 589, 628, 633, 679, 713, 755, 788, 817, 827, 853, 861, 903, 919, 923, 952, 976, 988, 1004, 1017, 1020, 1036, 1050, 1053, 1084, 1111, 1146, 1157, 1173, 1198, 1203, 1219, 1231, 1239, 1275, 1282, 1321, 1326, 1336, 1346, 1351, 1364, 1372, 1401, 1410, 1483, 1487, 1492, 1499, 1516, 1532, 1631, 1653, 1659, 3003, 3018, 3029, 3047, 3056, 3071, 3078, 3087, 3099, 3121, 3161, 3168, 3184, 3193, 3206, 3496, 3577
Zero-point energy: 168.2 kcal/mol
Entropy at 298.15 K (vibrations below 60 cm^-1 counted as 60): 453.7 J/(mol K)
Rotational constants (GHz): 1.854, 0.439, 0.421